Isomers (computed, gas phase, 298.15 K):

**C10H13F3N2O3 (±0.3 kcal/mol)**

isomer: relative enthalpy (kcal/mol)
CO[C@H]1CCO[C@@]1(NCC#N)C(=O)CC(F)(F)F: 0.0
CO[C@H]1CCO[C@]1(NCC#N)C(=O)CC(F)(F)F: 2.0

**C8H16O2Si (±0.2 kcal/mol)**

CCC(=O)/C=C(\O)[Si](C)(C)C: 0.0
CCC(=O)/C=C(/O)[Si](C)(C)C: 7.4

**C11H14N2O2 (±0.2 kcal/mol)**

C/C(=C\c1ccc([N+](=O)[O-])cc1)N(C)C: 0.0
C/C(=C/c1ccc([N+](=O)[O-])cc1)N(C)C: 2.0

**C16H23N3O4S (±1 kcal/mol)**

NS(=O)(=O)[C@H]1CCCCC[C@@H]1C(=O)NCC(=O)Nc1ccccc1: 0.0
NS(=O)(=O)[C@H]1OCCC[C@H]1NC(=O)Nc1cccc2c1CCCC2: 9.6
CC(=O)[C@H](C)Oc1nc2c([nH]1)[C@H](OC(=O)[C@@H]1CCCCS1)CCN2: 16.5
C=C[C@]1(C)C[C@H](CC(=O)c2cccn2C=O)C[C@H](S(N)(=O)=O)[C@H]1N: 36.5
O=C(OCSc1c[nH]cn1)[C@H]1CCC[C@H]2CCO[C@H]3CNCO[C@@]231: 37.6
NS(=O)(=O)[C@]12CCNCC[C@H]1N(COc1ccc3c(c1)CC3)CO2: 81.0

**C5H9NO3 (±0.19 kcal/mol)**

CO/C(C)=N/CC(=O)O: 0.0
CO/C(C)=N\CC(=O)O: 3.4

**C4H11NO2SSi (±0.4 kcal/mol)**

C[Si](C)(C)N(S)C(=O)O: 0.0
CC(=O)NC[SiH2][S@](C)=O: 56.4
C[S@](=O)CNC(=O)C[SiH3]: 61.4
C[S@](=O)CC(=O)NC[SiH3]: 64.2
C[S@](=O)CN(C=O)C[SiH3]: 76.2
C/N=C(\C[SiH3])S(C)(=O)=O: 77.4

**C18H31NO4S (±0.3 kcal/mol)**

CS(=O)(=O)[C@H]1CC[C@H](OC(=O)C2CCC2)[C@H]2CCCC[C@@H](N)[C@@H]2C1: 0.0
CS(=O)(=O)[C@H]1CC[C@H](OC(=O)C2CCC2)[C@@H]2CCCC[C@H](N)[C@H]2C1: 0.1
CS(=O)(=O)[C@H]1CC[C@H](OC(=O)C2CCC2)[C@H]2CCCC[C@H](N)[C@@H]2C1: 0.3
CS(=O)(=O)[C@H]1CC[C@H](OC(=O)C2CCC2)[C@@H]2CCCC[C@H](N)[C@@H]2C1: 1.3

**C9H10O3 (±0.2 kcal/mol)**

C#CC[C@H]1COC(=O)[C@@H]1[C@H]1CO1: 0.0
C#CC[C@H]1COC(=O)[C@@H]1[C@@H]1CO1: 0.3
C#CC[C@H]1COC(=O)[C@H]1[C@@H]1CO1: 1.3
C#CC[C@H]1COC(=O)[C@H]1[C@H]1CO1: 1.4